**Computed tautomers (gas phase, 298.15 K, ±0.016 to 0.04 eV)**

tautomer A,tautomer B,ΔH (A to B) (eV),ΔG (A to B) (eV),B at equilibrium (%)
S=C1Cc2ccc(Cl)cc2O1,Sc1cc2ccc(Cl)cc2o1,-0.027,-0.045,85
CC(=CO)c1ccc(C(F)(F)F)cc1,CC(C=O)c1ccc(C(F)(F)F)cc1,-0.225,-0.244,>99
COC(O)=C(C)CCCO,COC(=O)C(C)CCCO,-1.075,-1.055,>99
ON=c1cc[nH]cn1,ONc1ccncn1,-0.351,-0.338,>99
ON=c1ccnc[nH]1,ONc1ccncn1,-0.081,-0.081,96
O=C(N=C1CC=CS1)N(c1ncc(S)c2c(Br)n[nH]c12)C(F)F,O=C(Nc1cccs1)N(c1ncc(S)c2c(Br)n[nH]c12)C(F)F,-0.622,-0.571,>99
O=C(Nc1cccs1)N(C1=C2N=NC(Br)=C2C(=S)CN1)C(F)F,O=C(Nc1cccs1)N(c1ncc(S)c2c(Br)n[nH]c12)C(F)F,-1.267,-1.265,>99
O=C(Nc1cccs1)N(c1[nH]cc(S)c2c(Br)nnc1-2)C(F)F,O=C(Nc1cccs1)N(c1ncc(S)c2c(Br)n[nH]c12)C(F)F,-0.679,-0.668,>99
OC(=Nc1cccs1)N(c1ncc(=S)c2c(Br)[nH][nH]c1-2)C(F)F,O=C(Nc1cccs1)N(c1ncc(S)c2c(Br)n[nH]c12)C(F)F,-2.094,-2.094,>99
C=CC(SC=CN(C)C)=C(O)OC,C=CC(SC=CN(C)C)C(=O)OC,-0.786,-0.802,>99